# Computed bond strengths (gas phase, 298.15 K, machine-learned potential, ±2 kJ/mol)

## CC(C)c1cc(Br)[nH]n1

bond,radicals formed,bond dissociation enthalpy (kJ/mol)
C-C,methyl radical ([CH3]) + C[CH]c1cc(Br)[nH]n1,329.0
C-Br,CC(C)c1c[c][nH]n1 + bromine atom ([Br]),359.1
C-H,C[C](C)c1cc(Br)[nH]n1 + hydrogen atom ([H]),365.1
C-H,[CH2]C(C)c1cc(Br)[nH]n1 + hydrogen atom ([H]),426.5
N-H,CC(C)C1=N[N]C(Br)=C1 + hydrogen atom ([H]),426.6
C-C,isopropyl radical (C[CH]C) + Brc1c[c]n[nH]1,448.9
C-H,CC(C)c1[c]c(Br)[nH]n1 + hydrogen atom ([H]),506.6

## CC1CCC(=O)CC1

bond,radicals formed,bond dissociation enthalpy (kJ/mol)
C-C,methyl radical ([CH3]) + O=C1CC[CH]CC1,375.0
C-H,CC1C[CH]C(=O)CC1 + hydrogen atom ([H]),382.3
C-H,C[C]1CCC(=O)CC1 + hydrogen atom ([H]),408.6
C-H,CC1[CH]CC(=O)CC1 + hydrogen atom ([H]),414.1
C-H,[CH2]C1CCC(=O)CC1 + hydrogen atom ([H]),426.6